## Isomers of C6H12O2 (calculated, isolated molecules, 298.15 K, from a machine-learned potential, ±0.18 kcal/mol)

isomer,ΔH relative to the lowest isomer listed (kcal/mol)
CC/C=C\OCOC,0.0
CC/C=C/OCOC,0.3